Relaxed molecules: calculated positions (Å); atoms in no particular order

Positions:
H1 1.54 1.38 0.89
C2 -0.96 1.66 -1.88
C3 1.29 0.43 1.34
C4 -1.07 1.23 1.76
C5 2.24 -0.58 1.40
H6 0.71 -2.12 -2.69
C7 1.20 -1.52 -1.92
H8 0.61 -2.99 2.83
H9 -2.00 1.89 -2.11
C10 0.02 0.19 1.85
N11 -2.73 0.78 -0.06
O12 1.71 0.81 -2.08
C13 -0.23 -1.06 2.40
H14 -0.30 2.39 -2.34
C15 -0.61 0.26 -2.32
C16 0.79 -2.01 2.40
H17 -1.20 -1.31 2.81
C18 0.86 -0.06 -2.10
N19 2.01 -1.80 1.91
H20 -3.26 0.41 0.71
H21 -0.81 0.15 -3.39
H22 -0.67 2.22 1.99
H23 2.28 -1.66 -1.95
C24 -1.62 1.25 0.35
H25 -1.23 -0.47 -1.81
O26 -0.73 1.81 -0.47
H27 0.82 -1.85 -0.95
H28 -1.88 1.00 2.46
H29 3.23 -0.42 0.99

Bonds of each atom but hydrogen, with their lengths:
C2: H9 1.09, H14 1.09, C15 1.51, O26 1.44
C3: H1 1.08, C5 1.39, C10 1.39
C4: C10 1.51, H22 1.09, C24 1.51, H28 1.09
C5: C3 1.39, N19 1.34, H29 1.08
C7: H6 1.09, C18 1.51, H23 1.09, H27 1.09
C10: C3 1.39, C4 1.51, C13 1.39
N11: H20 1.01, C24 1.27
O12: C18 1.22
C13: C10 1.39, C16 1.39, H17 1.08
C15: C2 1.51, C18 1.52, H21 1.09, H25 1.09
C16: H8 1.09, C13 1.39, N19 1.33
C18: C7 1.51, O12 1.22, C15 1.52
N19: C5 1.34, C16 1.33
C24: C4 1.51, N11 1.27, O26 1.33
O26: C2 1.44, C24 1.33

Double bonds: N11=C24, O12=C18
Aromatic bonds: C3:C5, C3:C10, C5:N19, C10:C13, C13:C16, C16:N19

SMILES: CC(=O)CCOC(=N)Cc1ccncc1

Atoms in the order of the SMILES: C7, C18, O12, C15, C2, O26, C24, N11, C4, C10, C3, C5, N19, C16, C13

Positions:
H1 -2.70 -3.81 0.91
C2 -1.05 -1.99 -0.23
H3 4.20 4.14 -2.27
C4 -3.48 -1.33 0.02
H5 -3.25 -2.83 2.27
H6 -4.28 -1.15 0.73
H7 4.07 4.81 -0.64
H8 -1.65 0.36 1.17
C9 -1.80 -0.57 1.71
C10 4.02 2.68 -0.68
N11 0.97 0.91 -1.08
H12 -3.34 -0.43 -0.58
H13 -0.87 -0.81 2.23
O14 4.67 1.99 0.06
H15 -1.39 -2.74 -0.96
H16 5.58 4.04 -1.15
C17 -0.63 -0.77 -1.00
C18 -2.20 -1.70 0.76
O19 -1.21 -0.26 -1.91
H20 -3.79 -2.13 -0.65
H21 -1.55 -3.26 2.13
H22 2.71 0.55 0.02
H23 -0.20 -2.39 0.31
C24 4.50 4.00 -1.23
O25 0.55 -0.31 -0.48
H26 -2.58 -0.42 2.45
C27 2.14 1.17 -0.66
N28 2.75 2.33 -1.09
H29 2.23 2.91 -1.72
C30 -2.44 -2.98 1.56

Bonds of each atom but hydrogen, with their lengths:
C2: H15 1.10, C17 1.50, C18 1.54, H23 1.08
C4: H6 1.08, H12 1.09, C18 1.52, H20 1.09
C9: H8 1.09, H13 1.09, C18 1.53, H26 1.09
C10: O14 1.20, C24 1.51, N28 1.38
N11: O25 1.42, C27 1.27
O14: C10 1.20
C17: C2 1.50, O19 1.19, O25 1.37
C18: C2 1.54, C4 1.52, C9 1.53, C30 1.53
O19: C17 1.19
C24: H3 1.09, H7 1.09, C10 1.51, H16 1.08
O25: N11 1.42, C17 1.37
C27: N11 1.27, H22 1.08, N28 1.38
N28: C10 1.38, C27 1.38, H29 1.00
C30: H1 1.09, H5 1.09, C18 1.53, H21 1.09

Double bonds: C10=O14, N11=C27, C17=O19

C27=N11 E: N28 and O25 on opposite sides

SMILES: CC(=O)N/C=N/OC(=O)CC(C)(C)C

Atoms in the order of the SMILES: C24, C10, O14, N28, C27, N11, O25, C17, O19, C2, C18, C9, C4, C30

Positions:
H1 0.84 0.33 -1.08
C2 -5.17 -0.49 -2.66
C3 -3.94 -0.61 -1.94
O4 2.22 -0.72 1.42
H5 4.38 1.62 3.55
H6 -0.98 -2.25 -2.04
C7 -2.57 -0.02 -0.06
C8 0.60 0.27 -0.02
H9 0.06 1.19 0.23
H10 -4.54 0.76 -0.40
C11 1.90 0.25 0.76
H12 -0.49 -1.00 1.31
H13 1.19 -2.18 0.41
C14 4.00 1.41 1.55
C15 -2.94 -1.46 -2.40
C16 -1.56 -0.86 -0.52
H17 4.60 0.53 1.29
C18 2.78 1.47 0.65
C19 -3.76 0.11 -0.76
N20 -6.17 -0.38 -3.25
C21 -1.75 -1.58 -1.70
H22 -2.43 0.54 0.86
C23 -0.26 -0.96 0.24
H24 4.61 2.29 1.36
H25 -3.10 -2.02 -3.31
O26 0.41 -2.13 -0.15
H27 3.22 0.53 3.21
N28 3.58 1.44 2.95
H29 2.18 2.35 0.89
H30 3.07 1.57 -0.40

Bonds of each atom but hydrogen, with their lengths:
C2: C3 1.43, N20 1.17
C3: C2 1.43, C15 1.39, C19 1.39
O4: C11 1.22
C7: C16 1.39, C19 1.39, H22 1.09
C8: H1 1.09, H9 1.10, C11 1.52, C23 1.52
C11: O4 1.22, C8 1.52, C18 1.51
C14: H17 1.10, C18 1.52, H24 1.09, N28 1.46
C15: C3 1.39, C21 1.39, H25 1.08
C16: C7 1.39, C21 1.40, C23 1.51
C18: C11 1.51, C14 1.52, H29 1.09, H30 1.09
C19: C3 1.39, C7 1.39, H10 1.08
N20: C2 1.17
C21: H6 1.08, C15 1.39, C16 1.40
C23: C8 1.52, H12 1.10, C16 1.51, O26 1.40
O26: H13 0.96, C23 1.40
N28: H5 1.02, C14 1.46, H27 1.01

Double bond: O4=C11
Triple bond: C2#N20
Aromatic bonds: C3:C15, C3:C19, C7:C16, C7:C19, C15:C21, C16:C21

C23 [C@@H]: H12, O26, C8 clockwise seen from C16

SMILES: N#Cc1ccc([C@@H](O)CC(=O)CCN)cc1

Atoms in the order of the SMILES: N20, C2, C3, C15, C21, C16, C23, O26, C8, C11, O4, C18, C14, N28, C7, C19

Positions:
O1 -1.66 -2.77 0.67
H2 0.69 3.15 2.60
C3 0.94 -0.11 2.92
H4 -0.64 -2.13 -1.64
O5 -0.17 1.46 1.79
H6 2.15 1.38 4.09
N7 -0.88 -1.98 1.54
H8 1.77 0.31 -4.21
C9 -0.65 -0.04 -1.20
C10 0.72 1.34 -2.65
H11 -0.45 2.09 -1.01
H12 1.09 2.31 -2.93
C13 -0.26 -1.16 -1.93
C14 1.40 1.17 3.35
C15 1.10 0.21 -3.37
H16 -1.61 -3.63 1.10
C17 -0.01 0.12 1.98
C18 0.61 -1.04 -3.01
H19 -1.97 0.80 0.26
H20 1.26 -1.08 3.26
H21 -2.42 -0.83 -0.27
C22 0.69 2.08 2.63
C23 -0.15 1.21 -1.57
C24 -1.58 -0.18 -0.02
H25 0.90 -1.92 -3.56
C26 -0.86 -0.75 1.17

Bonds of each atom but hydrogen, with their lengths:
O1: N7 1.41, H16 0.96
C3: C14 1.43, C17 1.36, H20 1.08
O5: C17 1.36, C22 1.35
N7: O1 1.41, C26 1.28
C9: C13 1.39, C23 1.40, C24 1.51
C10: H12 1.08, C15 1.39, C23 1.39
C13: H4 1.08, C9 1.39, C18 1.39
C14: C3 1.43, H6 1.07, C22 1.36
C15: H8 1.08, C10 1.39, C18 1.39
C17: C3 1.36, O5 1.36, C26 1.46
C18: C13 1.39, C15 1.39, H25 1.08
C22: H2 1.07, O5 1.35, C14 1.36
C23: C9 1.40, C10 1.39, H11 1.09
C24: C9 1.51, H19 1.09, H21 1.09, C26 1.50
C26: N7 1.28, C17 1.46, C24 1.50

Double bond: N7=C26
Aromatic bonds: C3:C14, C3:C17, O5:C17, O5:C22, C9:C13, C9:C23, C10:C15, C10:C23, C13:C18, C14:C22, C15:C18

N7=C26 E: O1 and C17 on opposite sides

SMILES: O/N=C(\Cc1ccccc1)c1ccco1

Atoms in the order of the SMILES: O1, N7, C26, C24, C9, C23, C10, C15, C18, C13, C17, C3, C14, C22, O5